## Proton affinities, computed (isolated molecules, 298.15 K, ±0.02 eV)

### COCCS(N)(=O)=O

ion formed: atom | proton affinity (eV)
C[OH+]CCS(N)(=O)=O: O | 8.789
COCCS(N)(=O)=[OH+]: O | 8.768

### C=CCN1CCCO1

C=CC[NH+]1CCCO1: N | 9.715
C=CCN1CCC[OH+]1: O | 8.630

### CN(C)c1cc2ccc(CN)cc2o1

CN(C)c1cc2ccc(C[NH3+])cc2o1: N | 9.862
C[NH+](C)c1cc2ccc(CN)cc2o1: N | 9.487